**Computed conformers (isolated molecules, atoms numbered as in the SMILES, hydrogens last, ±0.4 kJ/mol)**

**CC(=O)CC(C)(C)[C@]1(O)Cc2c(B(O)O)cccc2[C@H](N)N1**

conformer: shape, relative energy (kJ/mol)
1: C1-C2-C4-C5 106°; C2-C4-C5-C6 72°; C4-C5-C8-O9 -170°; C5-C8-O9-H34 -157°; C11-C12-B13-O14 152°, 0.00
2: C1-C2-C4-C5 117°; C2-C4-C5-C6 172°; C4-C5-C8-O9 59°; C5-C8-O9-H34 -164°; C11-C12-B13-O14 172°, 10.09
3: C1-C2-C4-C5 91°; C2-C4-C5-C6 -43°; C4-C5-C8-O9 -58°; C5-C8-O9-H34 59°; C11-C12-B13-O14 167°; hydrogen bond O9-H···O3 1.92 Å, 14.98
4: C1-C2-C4-C5 -106°; C2-C4-C5-C6 57°; C4-C5-C8-O9 63°; C5-C8-O9-H34 64°; C11-C12-B13-O14 -11°, 17.28

**C=Cn1nnc([C@H](CC)OC(F)F)n1**

1: C1-C2-N3-N4 -179°; N5-C6-C7-C8 -86°; C6-C7-C8-C9 174°; C6-C7-O10-C11 -93°; C7-O10-C11-F12 54°, 0.00
2: C1-C2-N3-N4 -180°; N5-C6-C7-C8 -113°; C6-C7-C8-C9 61°; C6-C7-O10-C11 -87°; C7-O10-C11-F12 -62°, 0.57
3: C1-C2-N3-N4 0°; N5-C6-C7-C8 -95°; C6-C7-C8-C9 175°; C6-C7-O10-C11 -90°; C7-O10-C11-F12 -63°, 3.29
4: C1-C2-N3-N4 -1°; N5-C6-C7-C8 -110°; C6-C7-C8-C9 61°; C6-C7-O10-C11 -87°; C7-O10-C11-F12 -62°, 3.83

**C#Cc1cncc(C=C)c1**

1: C6-C7-C8-C9 176°, 0.00
2: C6-C7-C8-C9 -19°, 1.63

**C/N=C(/Cc1ccc(OC)cc1)[Si](C)(C)C**

1: N2-C3-C4-C5 -106°; C3-C4-C5-C6 -134°; C7-C8-O9-C10 179°; N2-C3-Si13-C14 -54°, 0.00
2: N2-C3-C4-C5 -107°; C3-C4-C5-C6 -133°; C7-C8-O9-C10 0°; N2-C3-Si13-C14 69°, 0.10
3: N2-C3-C4-C5 -107°; C3-C4-C5-C6 48°; C7-C8-O9-C10 -1°; N2-C3-Si13-C14 -166°, 0.20
4: N2-C3-C4-C5 -108°; C3-C4-C5-C6 -130°; C7-C8-O9-C10 1°; N2-C3-Si13-C14 -164°, 0.23

**C/N=C(\Cc1ccc(OC)cc1)[Si](C)(C)C**

1: N2-C3-C4-C5 -113°; C3-C4-C5-C6 -125°; C7-C8-O9-C10 -1°; N2-C3-Si13-C14 -149°, 0.00
2: N2-C3-C4-C5 -115°; C3-C4-C5-C6 -124°; C7-C8-O9-C10 180°; N2-C3-Si13-C14 -147°, 0.09
3: N2-C3-C4-C5 -110°; C3-C4-C5-C6 -141°; C7-C8-O9-C10 179°; N2-C3-Si13-C14 -174°, 0.31
4: N2-C3-C4-C5 109°; C3-C4-C5-C6 -42°; C7-C8-O9-C10 -180°; N2-C3-Si13-C14 169°, 0.45
5: N2-C3-C4-C5 -105°; C3-C4-C5-C6 -142°; C7-C8-O9-C10 0°; N2-C3-Si13-C14 -87°, 2.12

**O=C[C@H]1CCC[C@]2(Cc3ncnc4c3CCCS4)NCCCC[C@H]12**

1: O1-C2-C3-C4 -118°; C6-C7-C8-C9 -46°; C7-C8-C9-N10 -47°; hydrogen bond N19-H···N10 2.19 Å, 0.00
2: O1-C2-C3-C4 2°; C6-C7-C8-C9 -47°; C7-C8-C9-N10 -48°; hydrogen bond N19-H···N10 2.18 Å, 2.52
3: O1-C2-C3-C4 -118°; C6-C7-C8-C9 -161°; C7-C8-C9-N10 84°, 8.89